Bond lengths and angles, computed (isolated molecules, atoms numbered as in the SMILES, hydrogens last)

**CC(C)(C)N[C@H](CN)C(=O)O**

bond	length (Å)
C1-C2	1.523
C2-C3	1.524
C2-C4	1.530
C2-N5	1.475
N5-C6	1.460
C6-C7	1.526
C7-N8	1.463
C6-C9	1.537
C9=O10	1.203
C9-O11	1.330
C1-H12	1.091
C1-H13	1.089
C1-H14	1.089
C3-H15	1.090
C3-H16	1.090
C3-H17	1.090
C4-H18	1.091
C4-H19	1.090
C4-H20	1.090
N5-H21	1.016
C6-H22	1.091
C7-H23	1.091
C7-H24	1.089
N8-H25	1.013
N8-H26	1.010
O11-H27	0.986

angle	value (degrees)
C1-C2-C3	109.4
C1-C2-C4	109.4
C1-C2-N5	106.1
C3-C2-C4	110.0
C3-C2-N5	109.2
C4-C2-N5	112.7
C2-N5-C6	118.0
N5-C6-C7	113.5
N5-C6-C9	109.6
C7-C6-C9	109.2
C6-C7-N8	108.9
C6-C9-O10	122.8
C6-C9-O11	113.7
O10-C9-O11	123.5

**CS(=O)(=O)BCCCO**

bond	length (Å)
C1-S2	1.768
S2=O3	1.439
S2=O4	1.456
S2-B5	1.849
B5-C6	1.538
C6-C7	1.528
C7-C8	1.512
C8-O9	1.422
C1-H10	1.086
C1-H11	1.088
C1-H12	1.087
B5-H13	1.188
C6-H14	1.103
C6-H15	1.092
C7-H16	1.091
C7-H17	1.091
C8-H18	1.094
C8-H19	1.093
O9-H20	0.957

angle	value (degrees)
C1-S2-O3	107.4
C1-S2-O4	107.5
C1-S2-B5	110.2
O3-S2-O4	119.8
O3-S2-B5	115.8
O4-S2-B5	95.6
S2-B5-C6	117.1
B5-C6-C7	116.3
C6-C7-C8	111.9
C7-C8-O9	107.5

**C[S@](=O)C/C(Br)=N\O**

bond	length (Å)
C1-S2	1.794
S2=O3	1.478
S2-C4	1.832
C4-C5	1.485
C5-Br6	1.882
C5=N7	1.274
N7-O8	1.402
C1-H9	1.089
C1-H10	1.088
C1-H11	1.087
C4-H12	1.088
C4-H13	1.088
O8-H14	0.961

angle	value (degrees)
C1-S2-O3	106.8
C1-S2-C4	96.3
O3-S2-C4	104.9
S2-C4-C5	112.7
C4-C5-Br6	116.8
C4-C5-N7	128.0
Br6-C5-N7	115.1
C5-N7-O8	111.1